Conformers, calculated (gas phase, atoms numbered as in the SMILES, hydrogens last, from a machine-learned potential, ±0.4 kJ/mol)

**c1cc(NC2CC2)ccn1**

conformer: shape | relative energy (kJ/mol)
- 1: C2-C3-N4-C5 166°; C3-N4-C5-C6 85° | 0.0
- 2: C2-C3-N4-C5 -165°; C3-N4-C5-C6 -49° | 30.1

**c1cc(N[C@@H]2CC[C@@H]3NCN[C@@H]3CC2)c2cccnc2c1**

- 1: C2-C3-N4-C5 -7°; C3-N4-C5-C6 -154° | 0.0
- 2: C2-C3-N4-C5 -15°; C3-N4-C5-C6 -69° | 1.5
- 3: C2-C3-N4-C5 16°; C3-N4-C5-C6 -167° | 2.7
- 4: C2-C3-N4-C5 15°; C3-N4-C5-C6 -164° | 4.1
- 5: C2-C3-N4-C5 19°; C3-N4-C5-C6 -170° | 8.9

**c1cc(N[C@H]2CC[C@@H]3NCN[C@@H]3CC2)c2cccnc2c1**

- 1: C2-C3-N4-C5 -16°; C3-N4-C5-C6 167° | 0.0
- 2: C2-C3-N4-C5 17°; C3-N4-C5-C6 66° | 0.2
- 3: C2-C3-N4-C5 18°; C3-N4-C5-C6 66° | 1.3
- 4: C2-C3-N4-C5 110°; C3-N4-C5-C6 162° | 4.5

**c1cc(N[C@@H]2CCC[C@@H]3CC[C@@H]32)c[nH]1**

- 1: C2-C3-N4-C5 -160°; C3-N4-C5-C6 -170° | 0.0
- 2: C2-C3-N4-C5 160°; C3-N4-C5-C6 -65° | 1.0
- 3: C2-C3-N4-C5 -169°; C3-N4-C5-C6 -84°; N4 on C5 equatorial; C10 on C9 axial; C11 on C12 axial | 2.2
- 4: C2-C3-N4-C5 62°; C3-N4-C5-C6 -171° | 3.3